## Electron affinities of radicals, computed (gas phase, 298.15 K, ±0.018 eV)

radical: anion | electron affinity (eV)
CN=NCC[O]: CN=NCC[O-] | 2.072